## Calculated bond dissociation enthalpies (gas phase, 298.15 K, ±0.5 kcal/mol)

### CC(C)(C)CN(C=O)CCC#N

bond: radicals formed, bond dissociation enthalpy (kcal/mol)
- C-C: [CH2]N(C=O)CC(C)(C)C + [CH2]C#N, 76.9
- C-C: C[C](C)C + [CH2]N(C=O)CCC#N, 81.6
- C-C: [CH3] + C[C](C)CN(C=O)CCC#N, 86.8
- C-N: CC(C)(C)C[N]CCC#N + [CH]=O, 93.2
- C-N: CC(C)(C)C[N]C=O + [CH2]CC#N, 94.4
- C-H: CC(C)(C)CN(C=O)C[CH]C#N + [H], 94.9
- C-H: CC(C)(C)CN([C]=O)CCC#N + [H], 95.3
- C-H: CC(C)(C)CN([CH]CC#N)C=O + [H], 95.7
- C-N: [CH2]C(C)(C)C + N#CCC[N]C=O, 97.0
- C-H: CC(C)(C)[CH]N(C=O)CCC#N + [H], 99.5
- C-H: [CH2]C(C)(C)CN(C=O)CCC#N + [H], 101.9
- C-C: [CH2]CN(C=O)CC(C)(C)C + [C]#N, 122.8

### CC(C)(C)CN(C=O)CCC(=O)O

- C-C: [CH2]N(C=O)CC(C)(C)C + [CH2]C(=O)O, 80.2
- C-C: C[C](C)C + [CH2]N(C=O)CCC(=O)O, 81.0
- C-C: [CH3] + C[C](C)CN(C=O)CCC(=O)O, 86.8
- C-N: CC(C)(C)C[N]CCC(=O)O + [CH]=O, 93.3
- C-N: CC(C)(C)C[N]C=O + [CH2]CC(=O)O, 93.6
- C-H: CC(C)(C)CN([C]=O)CCC(=O)O + [H], 94.7
- C-C: [CH2]CN(C=O)CC(C)(C)C + O=[C]O, 95.2
- C-H: CC(C)(C)CN([CH]CC(=O)O)C=O + [H], 95.6
- C-H: CC(C)(C)CN(C=O)C[CH]C(=O)O + [H], 95.8
- C-N: [CH2]C(C)(C)C + O=C[N]CCC(=O)O, 95.8
- C-H: CC(C)(C)[CH]N(C=O)CCC(=O)O + [H], 99.2
- C-H: [CH2]C(C)(C)CN(C=O)CCC(=O)O + [H], 102.2
- C-O: CC(C)(C)CN(C=O)CC[C]=O + [OH], 110.0
- O-H: CC(C)(C)CN(C=O)CCC([O])=O + [H], 110.1

### CC(C)(C)CN(C=O)C[SiH3]

- C-Si: [CH2]N(C=O)CC(C)(C)C + [SiH3], 77.1
- C-C: C[C](C)C + [CH2]N(C=O)C[SiH3], 81.0
- C-H: CC(C)(C)CN([CH][SiH3])C=O + [H], 86.5
- C-C: [CH3] + C[C](C)CN(C=O)C[SiH3], 87.7
- C-N: CC(C)(C)C[N]C=O + [CH2][SiH3], 88.0
- C-N: [CH2]C(C)(C)C + O=C[N]C[SiH3], 90.0
- C-N: CC(C)(C)C[N]C[SiH3] + [CH]=O, 90.4
- Si-H: CC(C)(C)CN(C=O)C[SiH2] + [H], 92.8
- C-H: CC(C)(C)CN([C]=O)C[SiH3] + [H], 95.9
- C-H: CC(C)(C)[CH]N(C=O)C[SiH3] + [H], 97.1
- C-H: [CH2]C(C)(C)CN(C=O)C[SiH3] + [H], 102.3

### CC(C)(C)CN(C=O)Cc1ccncc1

- C-C: C[C](C)C + [CH2]N(C=O)Cc1ccncc1, 80.8
- C-N: CC(C)(C)C[N]C=O + [CH2]c1ccncc1, 80.9
- C-H: CC(C)(C)CN([CH]c1ccncc1)C=O + [H], 84.4
- C-C: [CH3] + C[C](C)CN(C=O)Cc1ccncc1, 85.9
- C-N: CC(C)(C)C[N]Cc1ccncc1 + [CH]=O, 92.7
- C-H: CC(C)(C)CN([C]=O)Cc1ccncc1 + [H], 94.3
- C-C: [CH2]N(C=O)CC(C)(C)C + [c]1ccncc1, 95.1
- C-N: [CH2]C(C)(C)C + O=C[N]Cc1ccncc1, 95.5
- C-H: CC(C)(C)[CH]N(C=O)Cc1ccncc1 + [H], 96.9
- C-H: [CH2]C(C)(C)CN(C=O)Cc1ccncc1 + [H], 101.7
- C-H: CC(C)(C)CN(C=O)Cc1c[c]ncc1 + [H], 107.0
- C-H: CC(C)(C)CN(C=O)Cc1[c]cncc1 + [H], 113.0

### CC(C)CN(C)C=O

- C-C: C[CH]C + [CH2]N(C)C=O, 81.5
- C-C: [CH3] + C[CH]CN(C)C=O, 88.7
- C-N: CC(C)C[N]C=O + [CH3], 92.2
- C-H: [CH2]N(C=O)CC(C)C + [H], 92.8
- C-N: C[N]CC(C)C + [CH]=O, 93.7
- C-N: [CH2]C(C)C + C[N]C=O, 94.1
- C-H: CC(C)CN(C)[C]=O + [H], 94.1
- C-H: CC(C)[CH]N(C)C=O + [H], 94.5
- C-H: C[C](C)CN(C)C=O + [H], 96.9
- C-H: [CH2]C(C)CN(C)C=O + [H], 102.2

### CC(C)CN(C=O)CO

- C-C: C[CH]C + [CH2]N(C=O)CO, 83.2
- C-C: [CH3] + C[CH]CN(C=O)CO, 89.4
- C-O: [CH2]N(C=O)CC(C)C + [OH], 91.8
- C-H: CC(C)CN([CH]O)C=O + [H], 92.0
- C-N: CC(C)C[N]C=O + [CH2]O, 95.4
- C-N: CC(C)C[N]CO + [CH]=O, 95.4
- C-H: CC(C)CN([C]=O)CO + [H], 95.5
- C-H: CC(C)[CH]N(C=O)CO + [H], 95.7
- C-N: [CH2]C(C)C + O=C[N]CO, 95.8
- C-H: C[C](C)CN(C=O)CO + [H], 97.3
- C-H: [CH2]C(C)CN(C=O)CO + [H], 101.9
- O-H: CC(C)CN(C=O)C[O] + [H], 107.6